Computed geometry of CC(=O)N[C@@H](O)/C=C/C=O, C6H9NO3 (gas phase, Å, at the energy minimum):

Rotational constants (GHz): 4.017, 0.505, 0.472

19
CC(=O)N[C@@H](O)/C=C/C=O C6H9NO3
H -2.2389 0.9016 -1.5645
C 0.2990 0.5711 -0.5185
H 0.0253 -0.8957 0.9946
H 3.1721 -2.1592 1.4491
O -4.3113 2.1225 -0.4246
C -2.0824 1.3364 -0.5879
H 0.8501 -0.2653 -2.1338
H 1.1292 1.2792 -0.5841
H -0.7801 1.7086 1.0166
H 2.2177 -3.2202 0.4226
O 0.0104 0.0602 -1.7897
H -2.9792 2.4735 1.0449
H 1.4619 -2.4403 1.8287
N 0.7194 -0.4618 0.4108
O 2.5744 -0.8290 -0.8099
C 2.1833 -2.3154 1.0251
C -3.2058 2.0296 0.0579
C 1.8605 -1.1537 0.1254
C -0.9057 1.2579 0.0374